Conformers (calculated, isolated molecules, atoms numbered as in the SMILES, hydrogens last, machine-learned potential, ±0.1 kcal/mol)

**COC(=O)CNc1cccc(C(N)=O)c1**

conformer	shape	relative energy (kcal/mol)
1	C1-O2-C3-O4 -1°; O2-C3-C5-N6 169°; C3-C5-N6-C7 164°; C5-N6-C7-C8 -166°; C10-C11-C12-N13 17°	0.00
2	C1-O2-C3-O4 -1°; O2-C3-C5-N6 170°; C3-C5-N6-C7 164°; C5-N6-C7-C8 18°; C10-C11-C12-N13 -19°	0.53
3	C1-O2-C3-O4 1°; O2-C3-C5-N6 -167°; C3-C5-N6-C7 -163°; C5-N6-C7-C8 -18°; C10-C11-C12-N13 -159°	0.84
4	C1-O2-C3-O4 -1°; O2-C3-C5-N6 170°; C3-C5-N6-C7 161°; C5-N6-C7-C8 -162°; C10-C11-C12-N13 -158°	0.87
5	C1-O2-C3-O4 1°; O2-C3-C5-N6 -169°; C3-C5-N6-C7 -161°; C5-N6-C7-C8 -20°; C10-C11-C12-N13 159°	0.93

**COC(=O)CNc1cccc(C2CC2)c1**

conformer	shape	relative energy (kcal/mol)
1	C1-O2-C3-O4 1°; O2-C3-C5-N6 -166°; C3-C5-N6-C7 -162°; C5-N6-C7-C8 163°; C10-C11-C12-C13 -145°	0.00
2	C1-O2-C3-O4 1°; O2-C3-C5-N6 -169°; C3-C5-N6-C7 -163°; C5-N6-C7-C8 162°; C10-C11-C12-C13 -35°	0.05
3	C1-O2-C3-O4 1°; O2-C3-C5-N6 -168°; C3-C5-N6-C7 -161°; C5-N6-C7-C8 162°; C10-C11-C12-C13 -45°	0.96
4	C1-O2-C3-O4 1°; O2-C3-C5-N6 -169°; C3-C5-N6-C7 -161°; C5-N6-C7-C8 -20°; C10-C11-C12-C13 -58°	0.98
5	C1-O2-C3-O4 -1°; O2-C3-C5-N6 156°; C3-C5-N6-C7 -64°; C5-N6-C7-C8 163°; C10-C11-C12-C13 34°	0.99

**COC(=O)CNc1cccc(SC)c1**

conformer	shape	relative energy (kcal/mol)
1	C1-O2-C3-O4 -1°; O2-C3-C5-N6 169°; C3-C5-N6-C7 160°; C5-N6-C7-C8 20°; C10-C11-S12-C13 -180°	0.00
2	C1-O2-C3-O4 1°; O2-C3-C5-N6 -169°; C3-C5-N6-C7 -159°; C5-N6-C7-C8 -21°; C10-C11-S12-C13 3°	0.20
3	C1-O2-C3-O4 -3°; O2-C3-C5-N6 -41°; C3-C5-N6-C7 -55°; C5-N6-C7-C8 163°; C10-C11-S12-C13 -179°	0.58
4	C1-O2-C3-O4 -1°; O2-C3-C5-N6 169°; C3-C5-N6-C7 161°; C5-N6-C7-C8 -162°; C10-C11-S12-C13 53°	0.94
5	C1-O2-C3-O4 1°; O2-C3-C5-N6 -153°; C3-C5-N6-C7 63°; C5-N6-C7-C8 19°; C10-C11-S12-C13 53°	2.05

**COC(=O)c1cccc(NCC#N)c1**

conformer	shape	relative energy (kcal/mol)
1	C1-O2-C3-O4 0°; O2-C3-C5-C6 -2°; C8-C9-N10-C11 162°; C9-N10-C11-C12 -62°	0.00
2	C1-O2-C3-O4 -1°; O2-C3-C5-C6 -3°; C8-C9-N10-C11 -19°; C9-N10-C11-C12 -60°	0.02
3	C1-O2-C3-O4 -1°; O2-C3-C5-C6 180°; C8-C9-N10-C11 165°; C9-N10-C11-C12 -61°	0.14
4	C1-O2-C3-O4 0°; O2-C3-C5-C6 177°; C8-C9-N10-C11 -19°; C9-N10-C11-C12 -60°	0.30
5	C1-O2-C3-O4 0°; O2-C3-C5-C6 -1°; C8-C9-N10-C11 -164°; C9-N10-C11-C12 173°	0.59

**COC(=O)c1cccc(NCC(C)(C)C)c1**

conformer	shape	relative energy (kcal/mol)
1	C1-O2-C3-O4 0°; O2-C3-C5-C6 -1°; C8-C9-N10-C11 -16°; C9-N10-C11-C12 -178°; N10-C11-C12-C13 62°	0.00
2	C1-O2-C3-O4 0°; O2-C3-C5-C6 2°; C8-C9-N10-C11 164°; C9-N10-C11-C12 -87°; N10-C11-C12-C13 -178°	0.13
3	C1-O2-C3-O4 0°; O2-C3-C5-C6 -1°; C8-C9-N10-C11 26°; C9-N10-C11-C12 -115°; N10-C11-C12-C13 61°	0.13
4	C1-O2-C3-O4 0°; O2-C3-C5-C6 -180°; C8-C9-N10-C11 167°; C9-N10-C11-C12 -178°; N10-C11-C12-C13 62°	0.14
5	C1-O2-C3-O4 0°; O2-C3-C5-C6 -180°; C8-C9-N10-C11 16°; C9-N10-C11-C12 178°; N10-C11-C12-C13 179°	0.24

**COC(=O)c1cccc(NCC=O)c1**

conformer	shape	relative energy (kcal/mol)
1	C1-O2-C3-O4 0°; O2-C3-C5-C6 1°; C8-C9-N10-C11 165°; C9-N10-C11-C12 -163°; N10-C11-C12-O13 6°	0.00
2	C1-O2-C3-O4 0°; O2-C3-C5-C6 1°; C8-C9-N10-C11 -19°; C9-N10-C11-C12 -160°; N10-C11-C12-O13 6°	0.62
3	C1-O2-C3-O4 0°; O2-C3-C5-C6 -179°; C8-C9-N10-C11 -20°; C9-N10-C11-C12 -159°; N10-C11-C12-O13 7°	0.69